Reaction enthalpies from bond strengths (calculated, gas phase, 298.15 K, bond dissociation enthalpies in kcal/mol, from a machine-learned potential, ±0.5 kcal/mol)

C#Cc1nc(N)co1 + CCl (chloromethane) -> C#Cc1nc(C)co1 + NCl
Broken: C-N in C#Cc1nc(N)co1 110.5, C-Cl in CCl (chloromethane) 83.6
Formed: C-C in C#Cc1nc(C)co1 112.0, N-Cl in NCl 61.3
ΔH = 194.1 - 173.3 = 20.8 kcal/mol